Distorted molecules, calculated positions (Å) and forces (eV/Å, ±0.009). Atoms in the order of the SMILES, hydrogens last

## Cc1ccc(C[C@](O)(C#N)S(C)(=O)=O)cc1

Energy above the relaxed shape: 1.86 eV

29
positions, forces
C -3.87 0.03 1.50 -0.02 0.01 -0.02
C -2.51 0.38 0.98 0.01 0.00 0.03
C -2.30 0.64 -0.37 -0.01 -0.01 0.00
C -1.05 0.99 -0.85 0.04 0.03 -0.01
C 0.04 1.09 0.01 -0.01 -0.02 0.01
C 1.42 1.43 -0.51 -0.10 0.03 -0.01
C 2.15 0.29 -1.20 0.04 0.02 -0.03
O 3.41 0.76 -1.59 0.01 0.00 0.00
C 1.41 -0.25 -2.36 -6.14 -4.62 -9.66
N 0.72 -0.77 -3.45 6.11 4.63 9.63
S 2.50 -1.13 -0.06 0.03 -0.10 0.00
C 1.07 -2.16 -0.06 -0.01 0.00 -0.02
O 2.70 -0.60 1.25 0.01 0.02 0.02
O 3.57 -1.83 -0.72 -0.02 0.02 0.02
C -0.16 0.84 1.37 0.00 0.01 -0.03
C -1.42 0.49 1.84 -0.03 -0.01 -0.02
H -3.81 -0.54 2.42 0.00 0.00 0.00
H -4.45 0.93 1.71 0.01 -0.01 0.00
H -4.43 -0.56 0.77 0.01 0.00 0.01
H -3.13 0.57 -1.06 -0.01 0.00 -0.01
H -0.92 1.19 -1.91 0.00 0.00 0.01
H 2.07 1.75 0.31 0.03 0.00 0.03
H 1.37 2.24 -1.23 0.01 0.00 0.00
H 3.96 -0.01 -1.79 0.00 -0.01 0.00
H 0.92 -2.56 -1.05 0.00 0.01 -0.01
H 1.30 -2.95 0.65 0.01 -0.02 0.02
H 0.21 -1.58 0.28 -0.01 0.00 0.01
H 0.68 0.90 2.05 0.01 0.00 0.01
H -1.55 0.30 2.90 0.00 0.00 0.01

## CS/C=C(/O)C[C@H]1CO1

Energy above the relaxed shape: 0.82 eV

19
positions, forces
C -0.62 3.49 -0.54 -0.68 -0.19 -0.62
S -0.29 2.16 0.64 0.47 0.39 0.64
C -1.15 0.81 -0.05 1.17 0.94 -0.10
C -0.42 -0.26 -0.47 -5.76 -0.67 -0.16
O -1.25 -1.26 -1.01 0.04 1.57 -0.11
C 0.94 -0.58 -0.37 1.67 1.26 -0.54
C 1.29 -1.78 0.39 -0.40 -0.19 1.47
C 0.37 -2.39 1.40 3.74 -0.59 1.97
O 0.53 -2.96 0.16 -0.36 -1.10 -1.75
H -0.15 3.24 -1.54 -0.57 0.46 1.03
H -0.18 4.42 -0.11 -0.53 -0.73 -0.48
H -1.75 3.55 -0.63 1.50 0.35 -0.12
H -2.22 0.99 -0.14 0.42 -0.85 -0.28
H -0.84 -2.10 -0.88 0.69 -1.08 0.12
H 1.46 0.30 -0.01 0.32 -0.08 0.36
H 1.29 -0.71 -1.38 0.47 -0.25 -0.88
H 2.35 -1.88 0.44 0.47 -0.70 0.37
H 0.88 -2.97 2.23 -0.89 0.77 -1.03
H -0.51 -1.90 1.67 -1.77 0.70 0.10

## O=C(CCc1ccccc1)SCC(F)(F)F

Energy above the relaxed shape: 2.95 eV

27
positions, forces
O -0.43 -2.56 -0.54 -0.83 0.65 0.26
C -1.18 -1.60 -0.48 1.85 -0.18 -1.94
C -1.97 -1.21 0.67 -0.28 5.09 0.70
C -1.13 -0.88 1.93 0.60 -3.29 0.24
C -0.22 0.28 1.82 3.71 -1.39 -3.67
C 1.09 0.05 1.15 -3.93 9.17 2.94
C 1.85 1.29 0.94 3.53 -5.21 -1.04
C 1.47 2.55 1.27 -4.10 -4.47 0.50
C 0.17 2.62 1.73 0.69 5.61 1.29
C -0.64 1.58 1.98 1.41 -2.40 -0.17
S -1.31 -0.40 -1.85 0.18 -0.60 0.19
C -0.19 -1.17 -3.04 -0.92 -2.83 0.52
C 1.19 -0.60 -3.01 -3.39 0.42 -6.73
F 1.04 0.66 -3.48 0.53 1.28 0.33
F 1.88 -1.20 -4.04 0.32 -0.27 1.00
F 1.81 -0.60 -1.97 2.83 -0.31 4.44
H -2.56 -0.21 0.44 0.92 -2.03 0.07
H -2.66 -1.94 0.86 -1.76 -1.95 0.71
H -0.58 -1.91 2.12 -0.63 2.31 0.05
H -1.77 -0.69 2.77 -0.70 -0.26 0.34
H 1.37 -0.86 1.01 2.14 -5.21 -1.15
H 2.98 1.08 0.57 -2.66 0.75 0.60
H 2.08 3.27 1.06 2.98 4.36 -0.71
H -0.16 3.66 2.13 0.31 -1.84 -1.00
H -1.51 1.70 2.47 -3.22 0.83 1.44
H -0.10 -2.27 -2.71 -0.28 1.56 -0.53
H -0.63 -1.15 -4.08 0.71 0.22 1.30

## CCCC(=O)O/N=C/c1ccc(C)cc1

Energy above the relaxed shape: 3.62 eV

30
positions, forces
C -2.12 -3.76 -3.52 -4.24 2.84 -1.28
C -2.51 -2.30 -4.10 -0.05 -0.73 3.79
C -2.55 -1.17 -2.88 -4.22 -5.28 -4.54
C -1.33 -1.02 -2.30 9.01 1.58 -0.24
O -0.16 -1.23 -2.78 -4.78 0.11 1.58
O -1.50 -0.34 -1.17 1.26 0.21 1.27
N -0.21 0.02 -0.51 -2.70 0.37 0.89
C -0.62 0.58 0.58 6.06 -0.01 0.10
C 0.44 1.08 1.54 2.26 -0.20 -1.92
C 0.17 1.84 2.73 -3.26 -4.46 -6.95
C 1.12 2.25 3.44 2.83 4.00 8.24
C 2.43 2.06 3.21 4.61 0.25 -1.87
C 3.55 2.66 4.08 -0.85 -5.41 0.43
C 2.88 1.45 2.01 -2.89 -1.07 -0.45
C 1.83 0.90 1.13 -0.01 2.43 4.16
H -1.27 -3.69 -3.01 3.46 0.13 1.64
H -2.10 -4.42 -4.32 0.55 -1.33 -1.61
H -2.88 -4.16 -2.86 -0.42 0.21 0.32
H -1.80 -2.02 -4.79 1.51 0.62 -1.26
H -3.47 -2.24 -4.56 -0.77 -0.37 -0.25
H -3.29 -1.61 -2.23 -0.14 0.24 0.65
H -3.02 -0.35 -3.35 -0.10 1.73 -0.22
H -1.54 0.75 0.93 -4.04 0.23 0.53
H -0.83 1.89 2.91 -2.77 0.65 1.09
H 0.86 2.75 4.49 0.54 -0.87 -2.37
H 4.43 1.97 4.00 -0.82 0.86 0.23
H 3.24 2.68 5.10 -0.24 -0.14 1.00
H 3.83 3.58 3.86 1.09 4.08 -1.50
H 3.95 1.27 1.79 -0.86 0.32 0.18
H 2.17 0.45 0.26 -0.05 -0.99 -1.61